Bond dissociation enthalpy by substituent (calculated, gas phase, 298.15 K, ±0.6 kcal/mol)

substituent: molecule, product, bond dissociation enthalpy (kcal/mol)
- ethynyl: C#CCC#CCc1ccccc1, C#C[CH2] + [C]#CCc1ccccc1, 110.2
- vinyl: C=CCC#CCc1ccccc1, [CH2]C=C + [C]#CCc1ccccc1, 110.3
- formyl: O=CCC#CCc1ccccc1, [CH2]C=O + [C]#CCc1ccccc1, 116.2
- benzyl: C(#CCc1ccccc1)CCc1ccccc1, [C]#CCc1ccccc1 + [CH2]Cc1ccccc1, 125.3
- methylsulfonyl: CS(=O)(=O)CC#CCc1ccccc1, [CH2]S(C)(=O)=O + [C]#CCc1ccccc1, 127.7

- isopropenyl: C=C(C)C(N)(O)CC#N, C=C(C)C(N)([O])CC#N + [H], 106.1
- methyl: CC(N)(O)CC#N, CC(N)([O])CC#N + [H], 106.8
- 4-nitrophenyl: N#CCC(N)(O)c1ccc([N+](=O)[O-])cc1, N#CCC(N)([O])c1ccc([N+](=O)[O-])cc1 + [H], 107.2
- H: N#CCC(N)O, N#CCC(N)[O] + [H], 107.5
- acetamido: CC(=O)NC(N)(O)CC#N, CC(=O)NC(N)([O])CC#N + [H], 111.0

- H: CC(=O)N(C)Cc1ccc(F)cc1, [CH2]N(Cc1ccc(F)cc1)C(C)=O + [H], 92.3
- allyl: C=CCCC(=O)N(C)Cc1ccc(F)cc1, [CH2]N(Cc1ccc(F)cc1)C(=O)CCC=C + [H], 92.4
- silyl: CN(Cc1ccc(F)cc1)C(=O)C[SiH3], [CH2]N(Cc1ccc(F)cc1)C(=O)C[SiH3] + [H], 92.9
- fluoro: CN(Cc1ccc(F)cc1)C(=O)CF, [CH2]N(Cc1ccc(F)cc1)C(=O)CF + [H], 93.9
- 2-furyl: CN(Cc1ccc(F)cc1)C(=O)Cc1ccco1, [CH2]N(Cc1ccc(F)cc1)C(=O)Cc1ccco1 + [H], 93.9